Enthalpies of isomers of C6H10F3NO (computed, isolated molecules, 298.15 K, machine-learned potential, ±2 kJ/mol):

| isomer | relative enthalpy (kJ/mol) |
| --- | --- |
| CC(C)(CC(N)=O)C(F)(F)F | 0 |
| C[C@@H](CCC(F)(F)F)C(N)=O | 1 |
| C[C@@H](CCC(N)=O)C(F)(F)F | 2 |
| CC(C)(CC(F)(F)F)C(N)=O | 5 |
| CC(=O)NC[C@@H](C)C(F)(F)F | 18 |
| CC(=O)N[C@@H](C)CC(F)(F)F | 18 |
| NC[C@@H]1CC[C@H]1OC(F)(F)F | 165 |
| CN(C)[C@@H]1C[C@H]1OC(F)(F)F | 231 |